**Bonds broken and formed, computed (gas phase, 298.15 K, bond dissociation enthalpies in kJ/mol, machine-learned potential, ±3 kJ/mol)**

CCN(C)C(CCl)c1sc(F)c(C(=O)OC)c1CS(C)(=O)=O + F -> FCCl + CCN(C)Cc1sc(F)c(C(=O)OC)c1CS(C)(=O)=O: ΔH 55 kJ/mol
  broken: C-C in CCN(C)C(CCl)c1sc(F)c(C(=O)OC)c1CS(C)(=O)=O 286, F-H in F 570
  formed: C-F in FCCl 459, C-H in CCN(C)Cc1sc(F)c(C(=O)OC)c1CS(C)(=O)=O 342